Enthalpies of isomers, calculated (isolated molecules, 298.15 K):

C13H21BClNO4 (±0.3 kcal/mol):

isomer: relative enthalpy (kcal/mol)
CC(C)(C)C#C[C@@H]1OCCC[C@]1(Cl)NC(=O)CB(O)O: 0.0
CC(C)(C)C#C[C@@H]1OCCC[C@@]1(Cl)NC(=O)CB(O)O: 3.1

C11H21NO (±0.6 kcal/mol):

CC(C)NC(=O)[C@@H]1C[C@H]1C(C)(C)C: 0.0
C[C@@H]1C[C@@]2(N)O[C@H](C(C)(C)C)C[C@@H]12: 9.1

C7H14N2O2S (±0.2 kcal/mol):

CC(=O)N1S[C@@H](N)C[C@H]1CCO: 5.4
CC(=O)N1S[C@@H](N)C[C@@H]1CCO: 0.0

C12H22O (±0.2 kcal/mol):

C=C[C@@H](O/C=C\C(C)(C)C)C(C)C: 0.4
C=C[C@@H](O/C=C/C(C)(C)C)C(C)C: 0.0

C6H11NO3 (±0.2 kcal/mol):

COC(=O)[C@@H]1CO[C@H](N)C1: 0.0
COC(=O)[C@@H]1CO[C@@H](N)C1: 0.9

C6H10N2 (±0.18 kcal/mol):

C/C(=C\CN)CC#N: 0.0
C/C(=C/CN)CC#N: 0.5

C13H16N2 (±0.7 kcal/mol):

C=C(C)[C@@](N)(C#N)CCc1ccccc1: 2.4
C=C(C)C[C@@](N)(C#N)c1ccc(C)cc1: 0.0
N#C[C@@](N)(CCc1ccccc1)C1CC1: 9.3
C=CC[C@@](N)(C#N)Cc1ccc(C)cc1: 0.7

C7H13N (±0.4 kcal/mol):

CC[C@@H](C)CCC#N: 1.9
CC(C)C[C@@H](C)C#N: 0.0
CC(C)[C@@H](C)CC#N: 0.5
CC(C)(C)C#CCN: 37.1
C#C[C@@H](C)CN(C)C: 52.3
C#CC[C@@H](C)N(C)C: 52.6